Bond dissociation enthalpies of NCC#CCN, calculated (isolated molecules, 298.15 K, machine-learned potential, ±0.4 kcal/mol):

bond	radicals formed	bond dissociation enthalpy (kcal/mol)
C-N	[NH2] + [CH2]C#CCN	73.4
C-H	N[CH]C#CCN + [H]	81.5
N-H	[NH]CC#CCN + [H]	101.1
C-C	[CH2]N + [C]#CCN	115.9